Bond lengths and angles (calculated, gas phase, atoms numbered as in the SMILES, hydrogens last)

C[S@](=O)CCCCC#N:

bond: length (Å)
- C1-S2: 1.794
- S2=O3: 1.488
- S2-C4: 1.806
- C4-C5: 1.525
- C5-C6: 1.528
- C6-C7: 1.532
- C7-C8: 1.463
- C8#N9: 1.157

angle: value (degrees)
- C1-S2-O3: 106.2
- C1-S2-C4: 96.1
- O3-S2-C4: 106.9
- S2-C4-C5: 112.6
- C4-C5-C6: 115.8
- C5-C6-C7: 114.1
- C6-C7-C8: 112.0
- C7-C8-N9: 177.2

C[S@](=O)CCCCF:

bond: length (Å)
- C1-S2: 1.795
- S2=O3: 1.486
- S2-C4: 1.805
- C4-C5: 1.525
- C5-C6: 1.529
- C6-C7: 1.509
- C7-F8: 1.397

angle: value (degrees)
- C1-S2-O3: 106.1
- C1-S2-C4: 96.1
- O3-S2-C4: 107.4
- S2-C4-C5: 112.5
- C4-C5-C6: 115.7
- C5-C6-C7: 113.5
- C6-C7-F8: 109.8

C[S@](=O)CCCOC(F)(F)F:

bond: length (Å)
- C1-S2: 1.793
- S2=O3: 1.484
- S2-C4: 1.809
- C4-C5: 1.522
- C5-C6: 1.510
- C6-O7: 1.442
- O7-C8: 1.337
- C8-F9: 1.321
- C8-F10: 1.338
- C8-F11: 1.338

angle: value (degrees)
- C1-S2-O3: 107.3
- C1-S2-C4: 95.9
- O3-S2-C4: 105.9
- S2-C4-C5: 109.8
- C4-C5-C6: 113.5
- C5-C6-O7: 107.0
- C6-O7-C8: 115.2
- O7-C8-F9: 108.4
- O7-C8-F10: 112.6
- O7-C8-F11: 112.7
- F9-C8-F10: 108.3
- F9-C8-F11: 108.3
- F10-C8-F11: 106.5

C[S@](=O)CCCS(C)(=O)=O:

bond: length (Å)
- C1-S2: 1.793
- S2=O3: 1.488
- S2-C4: 1.806
- C4-C5: 1.527
- C5-C6: 1.530
- C6-S7: 1.776
- S7-C8: 1.765
- S7=O9: 1.438
- S7=O10: 1.436

angle: value (degrees)
- C1-S2-O3: 106.6
- C1-S2-C4: 96.1
- O3-S2-C4: 107.6
- S2-C4-C5: 110.5
- C4-C5-C6: 113.6
- C5-C6-S7: 110.8
- C6-S7-C8: 103.0
- C6-S7-O9: 109.1
- C6-S7-O10: 108.2
- C8-S7-O9: 107.9
- C8-S7-O10: 108.4
- O9-S7-O10: 119.1

C[S@](=O)CCCc1ccc([N+](=O)[O-])cc1:

bond: length (Å)
- C1-S2: 1.794
- S2=O3: 1.487
- S2-C4: 1.807
- C4-C5: 1.524
- C5-C6: 1.535
- C6-C7: 1.504
- C7:C8: 1.396
- C8:C9: 1.390
- C9:C10: 1.386
- C10-N11: 1.467
- N11=O12: 1.222
- N11-O13: 1.223
- C10:C14: 1.387
- C14:C15: 1.387
- C15:C7: 1.397

angle: value (degrees)
- C1-S2-O3: 106.2
- C1-S2-C4: 95.9
- O3-S2-C4: 107.7
- S2-C4-C5: 112.3
- C4-C5-C6: 114.7
- C5-C6-C7: 112.3
- C6-C7-C8: 120.7
- C6-C7-C15: 120.3
- C8-C7-C15: 119.0
- C7-C8-C9: 120.7
- C8-C9-C10: 118.6
- C9-C10-N11: 119.0
- C9-C10-C14: 122.2
- N11-C10-C14: 118.7

CSCCCC(=O)OO:

bond: length (Å)
- C1-S2: 1.800
- S2-C3: 1.805
- C3-C4: 1.524
- C4-C5: 1.525
- C5-C6: 1.500
- C6=O7: 1.209
- C6-O8: 1.343
- O8-O9: 1.438

angle: value (degrees)
- C1-S2-C3: 100.0
- S2-C3-C4: 115.3
- C3-C4-C5: 113.2
- C4-C5-C6: 112.7
- C5-C6-O7: 126.5
- C5-C6-O8: 111.2
- O7-C6-O8: 122.2
- C6-O8-O9: 110.5